Calculated conformers (isolated molecules, atoms numbered as in the SMILES, hydrogens last, machine-learned potential, ±0.004 eV)

**C=CN1C[C@H]2C[C@]3(C(F)F)CCCC[C@H]3N[C@@H]2[C@@H](C(N)=O)C1**

conformer: shape | energy above the lowest (eV)
- 1: C1-C2-N3-C4 -142°; C6-C7-C8-F9 56°; C17-C18-C19-N20 -151°; C18-C19-N20-H44 16° | 0.000
- 2: C1-C2-N3-C4 8°; C6-C7-C8-F9 172°; C17-C18-C19-N20 -79°; C18-C19-N20-H44 19° | 0.022
- 3: C1-C2-N3-C4 -141°; C6-C7-C8-F9 -69°; C17-C18-C19-N20 -78°; C18-C19-N20-H44 19° | 0.026
- 4: C1-C2-N3-C4 8°; C6-C7-C8-F9 177°; C17-C18-C19-N20 -72°; C18-C19-N20-H44 21°; hydrogen bond N20-H···N16 2.19 Å | 0.038
- 5: C1-C2-N3-C4 -142°; C6-C7-C8-F9 58°; C17-C18-C19-N20 -71°; C18-C19-N20-H44 21°; hydrogen bond N20-H···N16 2.17 Å | 0.046

**C=CN1C[C@H]2C[C@]3(C(F)F)CCCC[C@@H]3N[C@H]2[C@@H](C(N)=O)C1**

- 1: C1-C2-N3-C4 -13°; C6-C7-C8-F9 77°; C17-C18-C19-N20 11°; C18-C19-N20-H44 174°; C4 on C5 axial; C8 on C7 axial; C11 on C7 equatorial; C14 on C15 axial; C18 on C17 equatorial; C6 on C7 axial; C8 on C7 equatorial; N16 on C15 equatorial; hydrogen bond N20-H···N16 1.98 Å | 0.000
- 2: C1-C2-N3-C4 -13°; C6-C7-C8-F9 -173°; C17-C18-C19-N20 14°; C18-C19-N20-H44 173°; C4 on C5 axial; C8 on C7 axial; C11 on C7 equatorial; C14 on C15 axial; C18 on C17 equatorial; C6 on C7 axial; C8 on C7 equatorial; N16 on C15 equatorial; hydrogen bond N20-H···N16 1.97 Å | 0.045
- 3: C1-C2-N3-C4 9°; C6-C7-C8-F9 -47°; C17-C18-C19-N20 -166°; C18-C19-N20-H44 178°; hydrogen bond N16-H···O21 2.07 Å | 0.063
- 4: C1-C2-N3-C4 -11°; C6-C7-C8-F9 -164°; C17-C18-C19-N20 -126°; C18-C19-N20-H44 1°; hydrogen bond N16-H···O21 2.06 Å | 0.068
- 5: C1-C2-N3-C4 8°; C6-C7-C8-F9 -168°; C17-C18-C19-N20 -161°; C18-C19-N20-H44 180°; hydrogen bond N16-H···O21 2.07 Å | 0.153

**C=CN1C[C@H]2CCC[C@H]2[C@H]1C(F)(F)F**

- 1: C1-C2-N3-C4 -18°; C9-C10-C11-F12 -52° | 0.000
- 2: C1-C2-N3-C4 167°; C9-C10-C11-F12 59° | 0.024
- 3: C1-C2-N3-C4 159°; C9-C10-C11-F12 -172° | 0.027

**C=CN1C[C@H]2NC[C@H](OCc3nnn[nH]3)C[C@@]2(Br)CCN[C@H]1Cl**

- 1: C1-C2-N3-C4 10°; C7-C8-O9-C10 65°; C8-O9-C10-C11 -103°; O9-C10-C11-N12 -172°; C4 on C5 axial; O9 on C8 axial; Br18 on C17 axial; C19 on C17 equatorial; hydrogen bond N15-H···N6 2.07 Å | 0.000
- 2: C1-C2-N3-C4 14°; C7-C8-O9-C10 83°; C8-O9-C10-C11 76°; O9-C10-C11-N12 -148°; C4 on C5 equatorial; O9 on C8 equatorial; Br18 on C17 equatorial; C19 on C17 axial | 0.145
- 3: C1-C2-N3-C4 12°; C7-C8-O9-C10 162°; C8-O9-C10-C11 92°; O9-C10-C11-N12 -153° | 0.150
- 4: C1-C2-N3-C4 -8°; C7-C8-O9-C10 75°; C8-O9-C10-C11 176°; O9-C10-C11-N12 -178°; C4 on C5 equatorial; O9 on C8 equatorial; Br18 on C17 equatorial; C19 on C17 axial | 0.186
- 5: C1-C2-N3-C4 -8°; C7-C8-O9-C10 165°; C8-O9-C10-C11 -176°; O9-C10-C11-N12 -177°; C4 on C5 equatorial; O9 on C8 equatorial; Br18 on C17 equatorial; C19 on C17 axial | 0.194

**C=CN1CC[C@H](C(F)(F)F)[C@H]1OCBr**

- 1: C1-C2-N3-C4 -13°; C5-C6-C7-F8 63°; C6-C11-O12-C13 169°; C11-O12-C13-Br14 70° | 0.000
- 2: C1-C2-N3-C4 0°; C5-C6-C7-F8 -57°; C6-C11-O12-C13 -90°; C11-O12-C13-Br14 -75° | 0.111
- 3: C1-C2-N3-C4 -12°; C5-C6-C7-F8 66°; C6-C11-O12-C13 155°; C11-O12-C13-Br14 -91° | 0.112
- 4: C1-C2-N3-C4 10°; C5-C6-C7-F8 178°; C6-C11-O12-C13 -87°; C11-O12-C13-Br14 -74° | 0.116
- 5: C1-C2-N3-C4 168°; C5-C6-C7-F8 -60°; C6-C11-O12-C13 -179°; C11-O12-C13-Br14 77° | 0.142

**C=CN1CC[C@H](C(F)(F)F)[C@@H]1OCBr**

- 1: C1-C2-N3-C4 -11°; C5-C6-C7-F8 66°; C6-C11-O12-C13 105°; C11-O12-C13-Br14 75° | 0.000
- 2: C1-C2-N3-C4 -166°; C5-C6-C7-F8 -169°; C6-C11-O12-C13 -180°; C11-O12-C13-Br14 -77° | 0.015
- 3: C1-C2-N3-C4 9°; C5-C6-C7-F8 74°; C6-C11-O12-C13 -159°; C11-O12-C13-Br14 91° | 0.049
- 4: C1-C2-N3-C4 -176°; C5-C6-C7-F8 63°; C6-C11-O12-C13 95°; C11-O12-C13-Br14 80° | 0.133
- 5: C1-C2-N3-C4 12°; C5-C6-C7-F8 -47°; C6-C11-O12-C13 -179°; C11-O12-C13-Br14 -174° | 0.171